# Calculated interaction energies of c1cc[nH+]cc1 and NO, H···N (isolated molecules, molecules kept rigid in the shapes that they have in contact, zero with the same shapes far apart, machine-learned potential, ±0.4 kJ/mol)

| distance (Å) | energy (kJ/mol) |
| --- | --- |
| 1.35 | -40.5 |
| 1.55 | -75.0 |
| 1.75 | -82.5 |
| 1.95 | -78.4 |
| 2.15 | -70.0 |
| 2.45 | -56.3 |
| 2.75 | -44.6 |
| 3.25 | -30.8 |
| 3.75 | -22.2 |
| 4.75 | -12.9 |
| 5.75 | -8.3 |
| 7.75 | -4.4 |